Reaction energies (computed, isolated molecules, 298.15 K, ±0.6 kcal/mol)

reaction: ΔH (kcal/mol)
CC(=O)c1ccnc(F)n1 + O = CC(O)(O)c1ccnc(F)n1: -5.0
CC(=O)c1ccnc(F)n1 + ClCl = CC(=O)c1cc(Cl)nc(F)n1 + Cl: -29.4
C1CC(C2CO2)=NN1 + ClCl = ClC1OC1C1=NNCC1 + Cl: -31.8
C1CC(C2CO2)=NN1 + O = OCC(O)C1=NNCC1: -25.9